# Conformers of CN(C)/C=C/[C@@H](C=O)[S@](C)=O (calculated, gas phase, atoms numbered as in the SMILES, hydrogens last, machine-learned potential, ±0.004 eV)

conformer,shape,relative energy (eV)
1,C1-N2-C4-C5 8°; C4-C5-C6-C7 154°; C5-C6-C7-O8 15°; C5-C6-S9-C10 -63°,0.000
2,C1-N2-C4-C5 8°; C4-C5-C6-C7 121°; C5-C6-C7-O8 -131°; C5-C6-S9-C10 65°,0.038
3,C1-N2-C4-C5 -150°; C4-C5-C6-C7 -28°; C5-C6-C7-O8 10°; C5-C6-S9-C10 -73°,0.057
4,C1-N2-C4-C5 9°; C4-C5-C6-C7 -15°; C5-C6-C7-O8 14°; C5-C6-S9-C10 -77°,0.078